# Computed tautomeric equilibria (isolated molecules, 298.15 K, ±0.02 to 0.04 eV)

tautomer A                                 tautomer B                                 ΔH (A to B) (eV)  ΔG (A to B) (eV)  B at equilibrium (%)
CCC=C(O)N(C)CN(C)C                         CCCC(=O)N(C)CN(C)C                         -0.901            -0.933            >99
C=C(O)c1ccccc1C(=O)c1cccc(C(=O)NC2CCC2)c1  CC(=O)c1ccccc1C(=O)c1cccc(C(=O)NC2CCC2)c1  -0.418            -0.449            >99
CC(=O)c1ccccc1C(=O)c1cccc(C(O)=NC2CCC2)c1  CC(=O)c1ccccc1C(=O)c1cccc(C(=O)NC2CCC2)c1  -0.639            -0.644            >99
C=C(O)c1ccccc1C(=O)c1cccc(C(O)=NC2CCC2)c1  CC(=O)c1ccccc1C(=O)c1cccc(C(=O)NC2CCC2)c1  -1.080            -1.110            >99